## Vibrations, computed (gas phase, harmonic)

### C=C[C@H](O)S/C=C\c1cccs1, C9H10OS2

Vibrational wavenumbers, cm⁻¹: 10, 28, 76, 85, 110, 165, 196, 222, 274, 313, 355, 413, 424, 520, 523, 562, 583, 600, 653, 695, 711, 716, 759, 786, 827, 861, 873, 914, 938, 940, 955, 1014, 1020, 1072, 1094, 1144, 1164, 1215, 1239, 1291, 1296, 1323, 1393, 1396, 1399, 1456, 1467, 1561, 1635, 1690, 3018, 3161, 3162, 3185, 3191, 3218, 3236, 3256, 3258, 3828
Zero-point energy: 439.4 kJ/mol
Entropy at 298.15 K (vibrations below 60 cm^-1 counted as 60): 469.2 J/(mol K)
Rotational constants (GHz): 2.069, 0.301, 0.280

### C=C[C@H](OC(C)=O)S/C=C\B(O)O, C7H11BO4S

Vibrational wavenumbers, cm⁻¹: 23, 38, 62, 65, 74, 91, 96, 128, 163, 200, 245, 272, 306, 346, 371, 398, 434, 497, 570, 600, 615, 643, 650, 668, 675, 714, 777, 800, 841, 925, 951, 953, 1006, 1008, 1014, 1035, 1055, 1072, 1084, 1183, 1191, 1252, 1264, 1311, 1318, 1332, 1404, 1412, 1432, 1465, 1481, 1488, 1623, 1695, 1802, 3066, 3107, 3142, 3144, 3151, 3175, 3176, 3183, 3247, 3752, 3855
Zero-point energy: 479.2 kJ/mol
Entropy at 298.15 K (vibrations below 60 cm^-1 counted as 60): 522.6 J/(mol K)
Rotational constants (GHz): 1.175, 0.357, 0.301

### C=C[C@H](OC(C)=O)S/C=C\CC, C9H14O2S

Vibrational wavenumbers, cm⁻¹: 18, 30, 42, 57, 63, 75, 97, 136, 185, 200, 232, 261, 286, 340, 372, 434, 496, 541, 574, 596, 627, 647, 729, 765, 806, 839, 901, 921, 950, 954, 960, 1014, 1023, 1042, 1044, 1071, 1095, 1123, 1131, 1240, 1260, 1267, 1303, 1319, 1342, 1363, 1388, 1411, 1414, 1450, 1480, 1487, 1496, 1506, 1514, 1659, 1694, 1804, 3038, 3040, 3066, 3082, 3094, 3116, 3120, 3141, 3150, 3163, 3181, 3182, 3183, 3259
Zero-point energy: 561.6 kJ/mol
Entropy at 298.15 K (vibrations below 60 cm^-1 counted as 60): 518.1 J/(mol K)
Rotational constants (GHz): 1.106, 0.490, 0.386

### C=C[C@H](OC(C)=O)S/C=C/CC(=O)O, C9H12O4S

Vibrational wavenumbers, cm⁻¹: 28, 38, 52, 71, 76, 80, 108, 111, 122, 175, 186, 222, 284, 308, 316, 367, 382, 443, 511, 536, 557, 595, 628, 636, 648, 656, 790, 811, 837, 907, 920, 952, 954, 957, 980, 1014, 1027, 1045, 1073, 1101, 1134, 1161, 1204, 1253, 1260, 1285, 1312, 1320, 1326, 1364, 1412, 1414, 1450, 1457, 1483, 1490, 1680, 1694, 1797, 1813, 3050, 3061, 3093, 3101, 3144, 3159, 3163, 3178, 3180, 3180, 3260, 3770
Zero-point energy: 527.3 kJ/mol
Entropy at 298.15 K (vibrations below 60 cm^-1 counted as 60): 539.6 J/(mol K)
Rotational constants (GHz): 1.072, 0.351, 0.292